# Conformers (calculated, gas phase, atoms numbered as in the SMILES, hydrogens last, from a machine-learned potential, ±0.1 kcal/mol)

## CS[C@H]1[C@H]2CCN[C@@H]2O[C@@H]1NC(C)=O

conformer: shape | energy above the lowest (kcal/mol)
- 1: C1-S2-C3-C4 171°; O9-C10-N11-C12 159°; C10-N11-C12-C13 -175° | 0.00
- 2: C1-S2-C3-C4 87°; O9-C10-N11-C12 166°; C10-N11-C12-C13 -173° | 1.97
- 3: C1-S2-C3-C4 178°; O9-C10-N11-C12 -71°; C10-N11-C12-C13 167° | 2.49
- 4: C1-S2-C3-C4 80°; O9-C10-N11-C12 -69°; C10-N11-C12-C13 169° | 2.65
- 5: C1-S2-C3-C4 88°; O9-C10-N11-C12 167°; C10-N11-C12-C13 -171° | 3.83

## OCCn1cnnc1N(O)/C=N\O

- 1: H14-O1-C2-C3 64°; O1-C2-C3-N4 -76°; C2-C3-N4-C5 -86°; N7-C8-N9-O10 -79°; C8-N9-O10-H20 54°; hydrogen bond O1-H···O13 1.90 Å | 0.00
- 2: H14-O1-C2-C3 -31°; O1-C2-C3-N4 -51°; C2-C3-N4-C5 -72°; N7-C8-N9-O10 117°; C8-N9-O10-H20 169°; hydrogen bond O1-H···O10 1.98 Å; hydrogen bond O10-H···O13 1.84 Å | 0.19
- 3: H14-O1-C2-C3 165°; O1-C2-C3-N4 -66°; C2-C3-N4-C5 93°; N7-C8-N9-O10 122°; C8-N9-O10-H20 166°; hydrogen bond O10-H···O13 1.89 Å | 0.40
- 4: H14-O1-C2-C3 -169°; O1-C2-C3-N4 67°; C2-C3-N4-C5 -74°; N7-C8-N9-O10 60°; C8-N9-O10-H20 -47° | 0.97

## O=Cc1cocc1[N+](=O)[O-]

- 1: O1-C2-C3-C4 0°; C6-C7-N8-O9 -1° | 0.00
- 2: O1-C2-C3-C4 -157°; C6-C7-N8-O9 -150° | 3.93

## C=C(CO/C=C/CO)c1ccc(N)cc1

- 1: C1-C2-C3-O4 -126°; C2-C3-O4-C5 -177°; C3-O4-C5-C6 -1°; C5-C6-C7-O8 115°; C6-C7-O8-H24 -51° | 0.00
- 2: C1-C2-C3-O4 103°; C2-C3-O4-C5 179°; C3-O4-C5-C6 0°; C5-C6-C7-O8 -114°; C6-C7-O8-H24 52° | 0.05
- 3: C1-C2-C3-O4 -103°; C2-C3-O4-C5 -179°; C3-O4-C5-C6 -1°; C5-C6-C7-O8 -117°; C6-C7-O8-H24 51° | 0.09
- 4: C1-C2-C3-O4 -1°; C2-C3-O4-C5 -179°; C3-O4-C5-C6 -1°; C5-C6-C7-O8 -116°; C6-C7-O8-H24 52° | 0.17
- 5: C1-C2-C3-O4 112°; C2-C3-O4-C5 81°; C3-O4-C5-C6 -148°; C5-C6-C7-O8 -111°; C6-C7-O8-H24 53° | 0.98

## C=C(CO/C=C\CO)c1ccc(N)cc1

- 1: C1-C2-C3-O4 134°; C2-C3-O4-C5 -61°; C3-O4-C5-C6 141°; C5-C6-C7-O8 -115°; C6-C7-O8-H24 63° | 0.00
- 2: C1-C2-C3-O4 132°; C2-C3-O4-C5 -65°; C3-O4-C5-C6 140°; C5-C6-C7-O8 54°; C6-C7-O8-H24 -54° | 2.31
- 3: C1-C2-C3-O4 -132°; C2-C3-O4-C5 64°; C3-O4-C5-C6 -142°; C5-C6-C7-O8 -52°; C6-C7-O8-H24 54° | 2.54
- 4: C1-C2-C3-O4 -132°; C2-C3-O4-C5 63°; C3-O4-C5-C6 -161°; C5-C6-C7-O8 -112°; C6-C7-O8-H24 54° | 2.97
- 5: C1-C2-C3-O4 -127°; C2-C3-O4-C5 -174°; C3-O4-C5-C6 163°; C5-C6-C7-O8 -53°; C6-C7-O8-H24 61° | 3.01

## O=C(CCCO)OO[N+](=O)[O-]

- 1: O1-C2-C3-C4 79°; C2-C3-C4-C5 -51°; C3-C4-C5-O6 -50°; C4-C5-O6-H18 85°; O1-C2-O7-O8 2°; hydrogen bond O6-H···O1 2.28 Å | 0.00
- 2: O1-C2-C3-C4 31°; C2-C3-C4-C5 66°; C3-C4-C5-O6 60°; C4-C5-O6-H18 -173°; O1-C2-O7-O8 5° | 0.03
- 3: O1-C2-C3-C4 -19°; C2-C3-C4-C5 -68°; C3-C4-C5-O6 -59°; C4-C5-O6-H18 176°; O1-C2-O7-O8 2° | 0.14
- 4: O1-C2-C3-C4 1°; C2-C3-C4-C5 -178°; C3-C4-C5-O6 -60°; C4-C5-O6-H18 -178°; O1-C2-O7-O8 -3° | 0.66
- 5: O1-C2-C3-C4 -16°; C2-C3-C4-C5 -72°; C3-C4-C5-O6 -59°; C4-C5-O6-H18 -72°; O1-C2-O7-O8 2° | 0.78